A relaxed molecule, calculated positions (pm). Atoms in no particular order

20
C5H9BO4S
H -205.4 -109.2 108.5
C 44.5 101.9 -104.9
C -62.4 46.6 98.3
O 94.7 -200.7 145.1
H -173.6 -27.2 262.2
H 116.2 -138.6 74.8
H -18.4 132.8 -444.0
H 4.1 -334.9 320.0
O -61.8 -266.5 305.8
C -127.7 -65.2 171.3
H -30.4 261.0 -311.3
B -24.8 -181.1 206.8
O -38.8 11.6 -31.1
O -26.3 151.7 144.7
S 218.9 79.4 -57.6
H 15.5 204.1 -83.0
H 206.4 139.9 61.2
H 49.8 -33.6 -277.8
C 28.5 68.7 -249.3
C -8.9 158.9 -339.7

Bonds of each atom but hydrogen, with their lengths:
C2: O13 143.3, S15 182.1, H16 108.5, C19 149.0
C3: C10 148.6, O13 136.1, O14 120.4
O4: H6 96.2, B12 135.9
O9: H8 96.0, B12 135.9
C10: H1 109.2, C3 148.6, H5 108.7, B12 159.0
B12: O4 135.9, O9 135.9, C10 159.0
O13: C2 143.3, C3 136.1
O14: C3 120.4
S15: C2 182.1, H17 133.9
C19: C2 149.0, H18 108.3, C20 133.1
C20: H7 107.9, H11 108.1, C19 133.1

Double bonds: C3=O14, C19=C20

SMILES: C=C[C@H](S)OC(=O)CB(O)O

Atoms in the order of the SMILES: C20, C19, C2, S15, O13, C3, O14, C10, B12, O4, O9